**Calculated acidities of NC(F)C(=O)OCBr (isolated molecules, 298.15 K, from a machine-learned potential, ±0.5 kcal/mol)**

{"ion_formed": "N[C-](F)C(=O)OCBr", "atom": "C", "deprotonation_enthalpy_kcal_per_mol": 361.4}